Calculated bond dissociation enthalpies (isolated molecules, 298.15 K, ±2 kJ/mol):

CCC1CC(=O)OC1=O

bond	radicals formed	bond dissociation enthalpy (kJ/mol)
C-H	[CH2]CC1CC(=O)OC1=O + hydrogen atom, [H]	425
C-H	C[CH]C1CC(=O)OC1=O + hydrogen atom, [H]	417
C-H	CCC1[CH]C(=O)OC1=O + hydrogen atom, [H]	396
C-C	methyl radical, [CH3] + [CH2]C1CC(=O)OC1=O	380
C-H	CC[C]1CC(=O)OC1=O + hydrogen atom, [H]	378
C-C	ethyl radical, [CH2]C + O=C1[CH]CC(=O)O1	350

COC1CC(=O)OC1=O

bond	radicals formed	bond dissociation enthalpy (kJ/mol)
C-H	[CH2]OC1CC(=O)OC1=O + hydrogen atom, [H]	410
C-H	COC1[CH]C(=O)OC1=O + hydrogen atom, [H]	406
C-O	methyl radical, [CH3] + [O]C1CC(=O)OC1=O	364
C-H	CO[C]1CC(=O)OC1=O + hydrogen atom, [H]	352
C-O	methoxy radical, C[O] + O=C1[CH]CC(=O)O1	326

COc1ccc(C2CC(=O)OC2=O)cc1

bond	radicals formed	bond dissociation enthalpy (kJ/mol)
C-H	COc1[c]cc(C2CC(=O)OC2=O)cc1 + hydrogen atom, [H]	473
C-H	COc1c[c]c(C2CC(=O)OC2=O)cc1 + hydrogen atom, [H]	468
C-O	methoxy radical, C[O] + O=C1CC(c2cc[c]cc2)C(=O)O1	429
C-H	[CH2]Oc1ccc(C2CC(=O)OC2=O)cc1 + hydrogen atom, [H]	410
C-C	COc1cc[c]cc1 + O=C1[CH]CC(=O)O1	405
C-H	COc1ccc(C2[CH]C(=O)OC2=O)cc1 + hydrogen atom, [H]	396
C-H	COc1ccc([C]2CC(=O)OC2=O)cc1 + hydrogen atom, [H]	328
C-O	methyl radical, [CH3] + [O]c1ccc(C2CC(=O)OC2=O)cc1	277

CP(C)C1CC(=O)OC1=O

bond	radicals formed	bond dissociation enthalpy (kJ/mol)
C-H	[CH2]P(C)C1CC(=O)OC1=O + hydrogen atom, [H]	411
C-H	CP(C)C1[CH]C(=O)OC1=O + hydrogen atom, [H]	390
C-H	CP(C)[C]1CC(=O)OC1=O + hydrogen atom, [H]	369
C-P	methyl radical, [CH3] + C[P]C1CC(=O)OC1=O	317
C-P	C[P]C + O=C1[CH]CC(=O)O1	289